**Proton affinity by substituent, computed (gas phase, 298.15 K, from a machine-learned potential, ±1.8 kJ/mol)**

{"substituent": "chloro", "molecule": "O=C(CF)CCl", "product": "[OH+]=C(CF)CCl", "proton_affinity_kj_per_mol": 776.1}
{"substituent": "methylthio", "molecule": "CSCC(=O)CF", "product": "CSCC(=[OH+])CF", "proton_affinity_kj_per_mol": 814.2}
{"substituent": "vinyl", "molecule": "C=CCC(=O)CF", "product": "C=CCC(=[OH+])CF", "proton_affinity_kj_per_mol": 804.9}
{"substituent": "mercapto", "molecule": "O=C(CF)CS", "product": "[OH+]=C(CF)CS", "proton_affinity_kj_per_mol": 797.0}
{"substituent": "methyl", "molecule": "CCC(=O)CF", "product": "CCC(=[OH+])CF", "proton_affinity_kj_per_mol": 800.5}
{"substituent": "benzyl", "molecule": "O=C(CF)CCc1ccccc1", "product": "[OH+]=C(CF)CCc1ccccc1", "proton_affinity_kj_per_mol": 831.6}
{"substituent": "hydroxymethyl", "molecule": "O=C(CF)CCO", "product": "OCCC(=[OH+])CF", "proton_affinity_kj_per_mol": 831.8}
{"substituent": "methylsulfonyl", "molecule": "CS(=O)(=O)CC(=O)CF", "product": "CS(=O)(=O)CC(=[OH+])CF", "proton_affinity_kj_per_mol": 789.1}
{"substituent": "ethyl", "molecule": "CCCC(=O)CF", "product": "CCCC(=[OH+])CF", "proton_affinity_kj_per_mol": 809.2}
{"substituent": "phenyl", "molecule": "O=C(CF)Cc1ccccc1", "product": "[OH+]=C(CF)Cc1ccccc1", "proton_affinity_kj_per_mol": 820.2}
{"substituent": "bromo", "molecule": "O=C(CF)CBr", "product": "[OH+]=C(CF)CBr", "proton_affinity_kj_per_mol": 775.9}
{"substituent": "cyclopropyl", "molecule": "O=C(CF)CC1CC1", "product": "[OH+]=C(CF)CC1CC1", "proton_affinity_kj_per_mol": 815.2}
{"substituent": "phenoxy", "molecule": "O=C(CF)COc1ccccc1", "product": "[OH+]=C(CF)COc1ccccc1", "proton_affinity_kj_per_mol": 813.6}
{"substituent": "fluoro", "molecule": "O=C(CF)CF", "product": "[OH+]=C(CF)CF", "proton_affinity_kj_per_mol": 765.5}
{"substituent": "nitro", "molecule": "O=C(CF)C[N+](=O)[O-]", "product": "O=[N+]([O-])CC(=[OH+])CF", "proton_affinity_kj_per_mol": 735.4}
{"substituent": "tert-butyl", "molecule": "CC(C)(C)CC(=O)CF", "product": "CC(C)(C)CC(=[OH+])CF", "proton_affinity_kj_per_mol": 822.1}
{"substituent": "nitrosooxy", "molecule": "O=NOCC(=O)CF", "product": "O=NOCC(=[OH+])CF", "proton_affinity_kj_per_mol": 794.9}
{"substituent": "cyano", "molecule": "N#CCC(=O)CF", "product": "N#CCC(=[OH+])CF", "proton_affinity_kj_per_mol": 741.9}
{"substituent": "formyl", "molecule": "O=CCC(=O)CF", "product": "O=CCC(=[OH+])CF", "proton_affinity_kj_per_mol": 811.6}
{"substituent": "ethynyl", "molecule": "C#CCC(=O)CF", "product": "C#CCC(=[OH+])CF", "proton_affinity_kj_per_mol": 798.6}
{"substituent": "trifluoromethyl", "molecule": "O=C(CF)CC(F)(F)F", "product": "[OH+]=C(CF)CC(F)(F)F", "proton_affinity_kj_per_mol": 758.2}
{"substituent": "isopropyl", "molecule": "CC(C)CC(=O)CF", "product": "CC(C)CC(=[OH+])CF", "proton_affinity_kj_per_mol": 815.5}
{"substituent": "hydroxy", "molecule": "O=C(CO)CF", "product": "OCC(=[OH+])CF", "proton_affinity_kj_per_mol": 792.3}
{"substituent": "azido", "molecule": "[N-]=[N+]=NCC(=O)CF", "product": "[N-]=[N+]=NCC(=[OH+])CF", "proton_affinity_kj_per_mol": 789.7}
{"substituent": "methoxy", "molecule": "COCC(=O)CF", "product": "COCC(=[OH+])CF", "proton_affinity_kj_per_mol": 819.7}